Computed forces (±0.2 kcal/mol/Å), one bond to hydrogen stretched or pressed. Atoms in the order of the SMILES, hydrogens last

molecule                        bond     relaxed length (Å)  length (Å)  force on H, away from its neighbour (kcal/mol/Å)  energy above the relaxed shape (kcal/mol)
COC(=O)N1C[C@@H]1CN             C1–H11   1.085               1.410       -107.6                                            23.7
CP(C)/C(O)=C/C(=O)C[Si](C)(C)C  C13–H30  1.090               0.961       145.9                                             8.4